Calculated enthalpies of isomers of C14H16N4O3S (isolated molecules, 298.15 K, from a machine-learned potential, ±0.3 kcal/mol)

isomer	enthalpy above the lowest of these (kcal/mol)
N#Cc1nccc(S(=O)(=O)[C@]23CCN(CC=O)CC[C@H]2C3)n1	0.0
N#Cc1nccc(S(=O)(=O)[C@]23CCN(CC=O)CC[C@@H]2C3)n1	15.6